# Isomers (calculated, gas phase, 298.15 K)

## C10H11F (±2 kJ/mol)

isomer	enthalpy above the lowest of these (kJ/mol)
C=Cc1ccc(CC)cc1F	0.0
C=C(C)c1cccc(CF)c1	7.8
C=C(C)c1ccc(CF)cc1	8.0
C=CCc1cccc(CF)c1	24.9
C=CCc1ccc(CF)cc1	25.5
Fc1cccc(C2CCC2)c1	31.4
FCc1cccc(C2CC2)c1	47.3
FCc1ccc(C2CC2)cc1	48.0

## C4H9NS (±1.2 kJ/mol)

isomer	enthalpy above the lowest of these (kJ/mol)
CCCC(N)=S	0.0
C/N=C(\C)SC	59.1
CCC/N=C/S	66.4
CSC/C=C\N	71.0
CC/N=C/CS	72.8
CC/C=N/CS	76.6
C/C=N/CSC	80.5
NCC/C=C\S	82.6
NC/C=C/CS	89.3
CS/C=C\CN	95.3
C=CN(C)CS	107.2
CN(C)/C=C/S	113.3

## C10H8N2O2S (±3 kJ/mol)

isomer	enthalpy above the lowest of these (kJ/mol)
Nc1ccccc1OC(=O)c1nccs1	0.0
O=S(=O)(c1ccccc1)c1ccnnc1	183.0
CCOC#CC#Cc1ncsc1C(N)=O	333.5

## C8H17N5 (±2 kJ/mol)

isomer	enthalpy above the lowest of these (kJ/mol)
C[C@@H]([C@H](N)n1ncnn1)C(C)(C)C	0.0
CN(C)c1nnnn1CC(C)(C)C	38.7

## C13H12F3N5O2 (±1.4 kJ/mol)

isomer	enthalpy above the lowest of these (kJ/mol)
C[C@@H]([C@H](Oc1cnncn1)c1cncc2c1NCO2)C(F)(F)F	0.0
C[C@@H]([C@@H](Oc1cnncn1)c1cncc2c1NCO2)C(F)(F)F	2.9

## C11H17NO5 (±3 kJ/mol)

isomer	enthalpy above the lowest of these (kJ/mol)
C[C@@H]1CN[C@@]2(C(=O)OC(=O)O)CCOCC[C@@H]12	0.0
COC(=O)[C@@H]1[C@@H]2[C@H](C(=O)OC)CC[C@]2(O)[C@@H]1N	62.1
O=C[C@@H]1OCNC[C@@H]1OC(=O)[C@@H]1CCCOC1	125.6
O=C[C@@H]1CCC[C@@H](C(=O)OCCO)[C@H]1/C=N/O	179.6
C[C@@H]1C[C@@H](C=O)CCCC[C@@]1(C(=O)O)[N+](=O)[O-]	273.3